# Computed conformers (isolated molecules, atoms numbered as in the SMILES, hydrogens last, ±0.1 kcal/mol)

## CC(=O)C/C=C\C(=O)OCCC(=O)O

conformer: shape, ΔE (kcal/mol)
1: C1-C2-C4-C5 -178°; C2-C4-C5-C6 88°; C5-C6-C7-O8 -176°; C6-C7-O9-C10 -172°; C7-O9-C10-C11 77°; hydrogen bond O14-H···O3 2.12 Å, 0.00
2: C1-C2-C4-C5 -151°; C2-C4-C5-C6 -90°; C5-C6-C7-O8 173°; C6-C7-O9-C10 171°; C7-O9-C10-C11 -166°; hydrogen bond O14-H···O3 2.24 Å, 0.55
3: C1-C2-C4-C5 177°; C2-C4-C5-C6 -170°; C5-C6-C7-O8 -5°; C6-C7-O9-C10 -179°; C7-O9-C10-C11 179°, 1.55
4: C1-C2-C4-C5 -88°; C2-C4-C5-C6 106°; C5-C6-C7-O8 -12°; C6-C7-O9-C10 178°; C7-O9-C10-C11 -177°, 1.60
5: C1-C2-C4-C5 94°; C2-C4-C5-C6 -105°; C5-C6-C7-O8 12°; C6-C7-O9-C10 -179°; C7-O9-C10-C11 -179°, 2.10

## C=CC/C=C\C(C)=O

1: C1-C2-C3-C4 -114°; C2-C3-C4-C5 -90°; C4-C5-C6-C7 -164°, 0.00
2: C1-C2-C3-C4 113°; C2-C3-C4-C5 119°; C4-C5-C6-C7 -173°, 0.58
3: C1-C2-C3-C4 116°; C2-C3-C4-C5 143°; C4-C5-C6-C7 -169°, 0.67
4: C1-C2-C3-C4 115°; C2-C3-C4-C5 -105°; C4-C5-C6-C7 -170°, 0.74
5: C1-C2-C3-C4 128°; C2-C3-C4-C5 -106°; C4-C5-C6-C7 12°, 2.41

## O=[N+]([O-])[C@H](F)CS

1: O1-N2-C4-F5 17°; N2-C4-C6-S7 -176°; C4-C6-S7-H11 -65°, 0.00
2: O1-N2-C4-F5 -177°; N2-C4-C6-S7 58°; C4-C6-S7-H11 61°, 0.27
3: O1-N2-C4-F5 179°; N2-C4-C6-S7 57°; C4-C6-S7-H11 -81°, 0.83
4: O1-N2-C4-F5 -162°; N2-C4-C6-S7 -174°; C4-C6-S7-H11 81°, 1.22

## C[Si](C)(C)[C@H]1CCC[C@H]2CS[C@H](OCc3ncns3)C[C@@H]21

1: C1-Si2-C5-C6 31°; S11-C12-O13-C14 89°; C12-O13-C14-C15 81°; O13-C14-C15-N16 -23°; Si2 on C5 equatorial; C10 on C9 equatorial; C20 on C21 equatorial; C8 on C9 equatorial; O13 on C12 equatorial; C5 on C21 equatorial, 0.00
2: C1-Si2-C5-C6 31°; S11-C12-O13-C14 152°; C12-O13-C14-C15 -77°; O13-C14-C15-N16 160°; Si2 on C5 equatorial; C10 on C9 equatorial; C20 on C21 equatorial; C8 on C9 equatorial; O13 on C12 equatorial; C5 on C21 equatorial, 0.34
3: C1-Si2-C5-C6 -87°; S11-C12-O13-C14 -57°; C12-O13-C14-C15 -150°; O13-C14-C15-N16 -170°; Si2 on C5 equatorial; C10 on C9 equatorial; C20 on C21 equatorial; C8 on C9 equatorial; O13 on C12 equatorial; C5 on C21 equatorial, 0.53
4: C1-Si2-C5-C6 36°; S11-C12-O13-C14 68°; C12-O13-C14-C15 -160°; O13-C14-C15-N16 -168°, 0.67
5: C1-Si2-C5-C6 150°; S11-C12-O13-C14 72°; C12-O13-C14-C15 80°; O13-C14-C15-N16 -163°, 1.03

## C[Si](C)(C)[C@H]1CCC[C@H]2CS[C@@H](OCc3ncns3)C[C@H]21

1: C1-Si2-C5-C6 77°; S11-C12-O13-C14 -73°; C12-O13-C14-C15 -81°; O13-C14-C15-N16 166°, 0.00
2: C1-Si2-C5-C6 71°; S11-C12-O13-C14 -64°; C12-O13-C14-C15 -177°; O13-C14-C15-N16 -178°, 1.03
3: C1-Si2-C5-C6 79°; S11-C12-O13-C14 -61°; C12-O13-C14-C15 -59°; O13-C14-C15-N16 -67°, 1.99
4: C1-Si2-C5-C6 77°; S11-C12-O13-C14 58°; C12-O13-C14-C15 85°; O13-C14-C15-N16 -136°, 2.09
5: C1-Si2-C5-C6 -40°; S11-C12-O13-C14 61°; C12-O13-C14-C15 -162°; O13-C14-C15-N16 -168°, 2.17

## C[Si](C)(C)[C@H]1CCC[C@@H]2CS[C@H](OCc3ncns3)C[C@H]21

1: C1-Si2-C5-C6 147°; S11-C12-O13-C14 68°; C12-O13-C14-C15 -164°; O13-C14-C15-N16 -169°; Si2 on C5 axial; C10 on C9 equatorial; C20 on C21 equatorial; C8 on C9 equatorial; O13 on C12 axial; C5 on C21 equatorial, 0.00
2: C1-Si2-C5-C6 30°; S11-C12-O13-C14 71°; C12-O13-C14-C15 81°; O13-C14-C15-N16 -163°; Si2 on C5 axial; C10 on C9 equatorial; C20 on C21 equatorial; C8 on C9 equatorial; O13 on C12 axial; C5 on C21 equatorial, 0.46
3: C1-Si2-C5-C6 147°; S11-C12-O13-C14 74°; C12-O13-C14-C15 84°; O13-C14-C15-N16 -168°; Si2 on C5 axial; C10 on C9 equatorial; C20 on C21 equatorial; C8 on C9 equatorial; O13 on C12 axial; C5 on C21 equatorial, 0.47
4: C1-Si2-C5-C6 147°; S11-C12-O13-C14 70°; C12-O13-C14-C15 76°; O13-C14-C15-N16 -91°; Si2 on C5 axial; C10 on C9 equatorial; C20 on C21 equatorial; C8 on C9 equatorial; O13 on C12 axial; C5 on C21 equatorial, 1.72
5: C1-Si2-C5-C6 30°; S11-C12-O13-C14 63°; C12-O13-C14-C15 -92°; O13-C14-C15-N16 -42°; Si2 on C5 axial; C10 on C9 equatorial; C20 on C21 equatorial; C8 on C9 equatorial; O13 on C12 axial; C5 on C21 equatorial, 2.89